Calculated bond lengths and angles (isolated molecules, atoms numbered as in the SMILES, hydrogens last)

C#CC/C=C/C(=C)CC=C

{"bond": "C1#C2", "length_angstrom": 1.205}
{"bond": "C2-C3", "length_angstrom": 1.460}
{"bond": "C3-C4", "length_angstrom": 1.505}
{"bond": "C4=C5", "length_angstrom": 1.337}
{"bond": "C5-C6", "length_angstrom": 1.463}
{"bond": "C6=C7", "length_angstrom": 1.341}
{"bond": "C6-C8", "length_angstrom": 1.510}
{"bond": "C8-C9", "length_angstrom": 1.495}
{"bond": "C9=C10", "length_angstrom": 1.332}

{"angle": "C1-C2-C3", "value_degrees": 179.6}
{"angle": "C2-C3-C4", "value_degrees": 114.7}
{"angle": "C3-C4-C5", "value_degrees": 125.1}
{"angle": "C4-C5-C6", "value_degrees": 125.2}
{"angle": "C5-C6-C7", "value_degrees": 119.4}
{"angle": "C5-C6-C8", "value_degrees": 118.1}
{"angle": "C7-C6-C8", "value_degrees": 122.5}
{"angle": "C6-C8-C9", "value_degrees": 114.7}
{"angle": "C8-C9-C10", "value_degrees": 124.2}

C#CC/C=C\C(=C)CC=C

{"bond": "C1#C2", "length_angstrom": 1.205}
{"bond": "C2-C3", "length_angstrom": 1.464}
{"bond": "C3-C4", "length_angstrom": 1.505}
{"bond": "C4=C5", "length_angstrom": 1.338}
{"bond": "C5-C6", "length_angstrom": 1.473}
{"bond": "C6=C7", "length_angstrom": 1.338}
{"bond": "C6-C8", "length_angstrom": 1.513}
{"bond": "C8-C9", "length_angstrom": 1.495}
{"bond": "C9=C10", "length_angstrom": 1.332}

{"angle": "C1-C2-C3", "value_degrees": 178.6}
{"angle": "C2-C3-C4", "value_degrees": 112.0}
{"angle": "C3-C4-C5", "value_degrees": 125.8}
{"angle": "C4-C5-C6", "value_degrees": 127.0}
{"angle": "C5-C6-C7", "value_degrees": 122.4}
{"angle": "C5-C6-C8", "value_degrees": 114.7}
{"angle": "C7-C6-C8", "value_degrees": 122.9}
{"angle": "C6-C8-C9", "value_degrees": 114.9}
{"angle": "C8-C9-C10", "value_degrees": 124.2}

C#CC/C=C/C(=C)CN

{"bond": "C1#C2", "length_angstrom": 1.205}
{"bond": "C2-C3", "length_angstrom": 1.460}
{"bond": "C3-C4", "length_angstrom": 1.506}
{"bond": "C4=C5", "length_angstrom": 1.337}
{"bond": "C5-C6", "length_angstrom": 1.463}
{"bond": "C6=C7", "length_angstrom": 1.340}
{"bond": "C6-C8", "length_angstrom": 1.505}
{"bond": "C8-N9", "length_angstrom": 1.458}

{"angle": "C1-C2-C3", "value_degrees": 179.6}
{"angle": "C2-C3-C4", "value_degrees": 114.7}
{"angle": "C3-C4-C5", "value_degrees": 125.0}
{"angle": "C4-C5-C6", "value_degrees": 125.4}
{"angle": "C5-C6-C7", "value_degrees": 119.7}
{"angle": "C5-C6-C8", "value_degrees": 118.0}
{"angle": "C7-C6-C8", "value_degrees": 122.3}
{"angle": "C6-C8-N9", "value_degrees": 112.5}

C#CC/C=C\C(=C)CN

{"bond": "C1#C2", "length_angstrom": 1.205}
{"bond": "C2-C3", "length_angstrom": 1.464}
{"bond": "C3-C4", "length_angstrom": 1.505}
{"bond": "C4=C5", "length_angstrom": 1.338}
{"bond": "C5-C6", "length_angstrom": 1.472}
{"bond": "C6=C7", "length_angstrom": 1.339}
{"bond": "C6-C8", "length_angstrom": 1.509}
{"bond": "C8-N9", "length_angstrom": 1.463}

{"angle": "C1-C2-C3", "value_degrees": 178.7}
{"angle": "C2-C3-C4", "value_degrees": 112.0}
{"angle": "C3-C4-C5", "value_degrees": 125.7}
{"angle": "C4-C5-C6", "value_degrees": 127.2}
{"angle": "C5-C6-C7", "value_degrees": 122.9}
{"angle": "C5-C6-C8", "value_degrees": 115.5}
{"angle": "C7-C6-C8", "value_degrees": 121.6}
{"angle": "C6-C8-N9", "value_degrees": 114.8}

C#CC/C=C\C(=C)NC(C)=O

{"bond": "C1#C2", "length_angstrom": 1.206}
{"bond": "C2-C3", "length_angstrom": 1.465}
{"bond": "C3-C4", "length_angstrom": 1.511}
{"bond": "C4=C5", "length_angstrom": 1.339}
{"bond": "C5-C6", "length_angstrom": 1.473}
{"bond": "C6=C7", "length_angstrom": 1.342}
{"bond": "C6-N8", "length_angstrom": 1.405}
{"bond": "N8-C9", "length_angstrom": 1.372}
{"bond": "C9-C10", "length_angstrom": 1.511}
{"bond": "C9=O11", "length_angstrom": 1.215}

{"angle": "C1-C2-C3", "value_degrees": 176.8}
{"angle": "C2-C3-C4", "value_degrees": 112.3}
{"angle": "C3-C4-C5", "value_degrees": 126.8}
{"angle": "C4-C5-C6", "value_degrees": 128.2}
{"angle": "C5-C6-C7", "value_degrees": 120.1}
{"angle": "C5-C6-N8", "value_degrees": 115.0}
{"angle": "C7-C6-N8", "value_degrees": 124.8}
{"angle": "C6-N8-C9", "value_degrees": 127.5}
{"angle": "N8-C9-C10", "value_degrees": 113.8}
{"angle": "N8-C9-O11", "value_degrees": 123.8}
{"angle": "C10-C9-O11", "value_degrees": 122.4}

C#CC/C=C/C(=C)Oc1ccccc1

{"bond": "C1#C2", "length_angstrom": 1.205}
{"bond": "C2-C3", "length_angstrom": 1.460}
{"bond": "C3-C4", "length_angstrom": 1.504}
{"bond": "C4=C5", "length_angstrom": 1.335}
{"bond": "C5-C6", "length_angstrom": 1.458}
{"bond": "C6=C7", "length_angstrom": 1.340}
{"bond": "C6-O8", "length_angstrom": 1.372}
{"bond": "O8-C9", "length_angstrom": 1.382}
{"bond": "C9:C10", "length_angstrom": 1.387}
{"bond": "C10:C11", "length_angstrom": 1.391}
{"bond": "C11:C12", "length_angstrom": 1.391}
{"bond": "C12:C13", "length_angstrom": 1.391}
{"bond": "C13:C14", "length_angstrom": 1.391}
{"bond": "C14:C9", "length_angstrom": 1.387}

{"angle": "C1-C2-C3", "value_degrees": 179.4}
{"angle": "C2-C3-C4", "value_degrees": 114.6}
{"angle": "C3-C4-C5", "value_degrees": 124.8}
{"angle": "C4-C5-C6", "value_degrees": 124.1}
{"angle": "C5-C6-C7", "value_degrees": 122.8}
{"angle": "C5-C6-O8", "value_degrees": 112.7}
{"angle": "C7-C6-O8", "value_degrees": 124.6}
{"angle": "C6-O8-C9", "value_degrees": 116.9}
{"angle": "O8-C9-C10", "value_degrees": 119.3}
{"angle": "O8-C9-C14", "value_degrees": 119.3}
{"angle": "C10-C9-C14", "value_degrees": 121.3}
{"angle": "C9-C10-C11", "value_degrees": 119.1}
{"angle": "C10-C11-C12", "value_degrees": 120.3}
{"angle": "C11-C12-C13", "value_degrees": 119.9}